Isomers of C11H11Br, computed (gas phase, 298.15 K, ±0.2 kcal/mol):

isomer	enthalpy above the lowest of these (kcal/mol)
Cc1ccc(/C=C\C=C/Br)cc1	4.1
Cc1ccc(/C=C\C=C\Br)cc1	2.9
Cc1ccc(/C=C/C=C/Br)cc1	0.7
Cc1ccc(/C=C/C=C\Br)cc1	0.0